## Conformers of C#C[C@H](C)C[Si](C)(C)[C@]12CC[C@H]1CN(C(=O)OC)CS2 (computed, gas phase, atoms numbered as in the SMILES, hydrogens last, from a machine-learned potential, ±0.1 kcal/mol)

| conformer | shape | energy above the lowest (kcal/mol) |
| --- | --- | --- |
| 1 | C2-C3-C5-Si6 -172°; C3-C5-Si6-C7 -86°; C5-Si6-C9-C10 -59°; C13-N14-C15-O16 -12°; N14-C15-O17-C18 179° | 0.00 |
| 2 | C2-C3-C5-Si6 -59°; C3-C5-Si6-C7 -32°; C5-Si6-C9-C10 -66°; C13-N14-C15-O16 0°; N14-C15-O17-C18 -180° | 0.01 |
| 3 | C2-C3-C5-Si6 71°; C3-C5-Si6-C7 -41°; C5-Si6-C9-C10 63°; C13-N14-C15-O16 -12°; N14-C15-O17-C18 179° | 0.36 |
| 4 | C2-C3-C5-Si6 -145°; C3-C5-Si6-C7 -163°; C5-Si6-C9-C10 66°; C13-N14-C15-O16 168°; N14-C15-O17-C18 -177° | 0.59 |
| 5 | C2-C3-C5-Si6 -58°; C3-C5-Si6-C7 -36°; C5-Si6-C9-C10 166°; C13-N14-C15-O16 -177°; N14-C15-O17-C18 178° | 1.21 |